Conformers, computed (isolated molecules, atoms numbered as in the SMILES, hydrogens last, ±0.1 kcal/mol):

**CO[C@@H]1CCS[C@](N)(O)C1**

| conformer | shape | relative energy (kcal/mol) |
| --- | --- | --- |
| 1 | C1-O2-C3-C4 -67°; S6-C7-N8-H19 -178°; S6-C7-O9-H21 -92°; O2 on C3 axial; N8 on C7 equatorial; O9 on C7 axial; hydrogen bond O9-H···O2 1.86 Å | 0.00 |
| 2 | C1-O2-C3-C4 -158°; S6-C7-N8-H19 -177°; S6-C7-O9-H21 -84°; O2 on C3 axial; N8 on C7 equatorial; O9 on C7 axial; hydrogen bond O9-H···O2 1.88 Å | 0.00 |
| 3 | C1-O2-C3-C4 -80°; S6-C7-N8-H19 -58°; S6-C7-O9-H21 -62°; O2 on C3 equatorial; N8 on C7 axial; O9 on C7 equatorial | 1.02 |
| 4 | C1-O2-C3-C4 -159°; S6-C7-N8-H19 -57°; S6-C7-O9-H21 -60°; O2 on C3 equatorial; N8 on C7 axial; O9 on C7 equatorial | 1.09 |
| 5 | C1-O2-C3-C4 -176°; S6-C7-N8-H19 59°; S6-C7-O9-H21 60°; O2 on C3 axial; N8 on C7 equatorial; O9 on C7 axial | 2.43 |

**CCOc1nc(S)c2nc(C(N)=O)ncc2n1**

| conformer | shape | relative energy (kcal/mol) |
| --- | --- | --- |
| 1 | C1-C2-O3-C4 -180°; C2-O3-C4-N5 -180°; N5-C6-S7-H23 -180°; N9-C10-C11-N12 180°; C10-C11-N12-H24 180° | 0.00 |
| 2 | C1-C2-O3-C4 82°; C2-O3-C4-N5 -179°; N5-C6-S7-H23 -180°; N9-C10-C11-N12 179°; C10-C11-N12-H24 0° | 0.49 |
| 3 | C1-C2-O3-C4 180°; C2-O3-C4-N5 0°; N5-C6-S7-H23 -180°; N9-C10-C11-N12 179°; C10-C11-N12-H24 1° | 1.21 |
| 4 | C1-C2-O3-C4 81°; C2-O3-C4-N5 2°; N5-C6-S7-H23 -180°; N9-C10-C11-N12 180°; C10-C11-N12-H24 -180° | 1.46 |
| 5 | C1-C2-O3-C4 180°; C2-O3-C4-N5 -180°; N5-C6-S7-H23 0°; N9-C10-C11-N12 180°; C10-C11-N12-H24 1° | 1.89 |

**COC(=O)C/C=C\c1cccc(CO)c1**

| conformer | shape | relative energy (kcal/mol) |
| --- | --- | --- |
| 1 | C1-O2-C3-O4 6°; O2-C3-C5-C6 46°; C3-C5-C6-C7 32°; C6-C7-C8-C9 -138°; C11-C12-C13-O14 84°; hydrogen bond O14-H···O4 2.02 Å | 0.00 |
| 2 | C1-O2-C3-O4 6°; O2-C3-C5-C6 44°; C3-C5-C6-C7 36°; C6-C7-C8-C9 -138°; C11-C12-C13-O14 158°; hydrogen bond O14-H···O4 2.05 Å | 0.27 |
| 3 | C1-O2-C3-O4 -1°; O2-C3-C5-C6 -68°; C3-C5-C6-C7 -103°; C6-C7-C8-C9 -134°; C11-C12-C13-O14 118°; hydrogen bond O14-H···O4 2.18 Å | 0.43 |
| 4 | C1-O2-C3-O4 2°; O2-C3-C5-C6 77°; C3-C5-C6-C7 104°; C6-C7-C8-C9 144°; C11-C12-C13-O14 49° | 1.69 |
| 5 | C1-O2-C3-O4 -2°; O2-C3-C5-C6 -71°; C3-C5-C6-C7 -105°; C6-C7-C8-C9 39°; C11-C12-C13-O14 -137° | 2.12 |

**C(#C[C@@H](Oc1nnon1)c1nnns1)c1ccc2ncnnc2c1**

| conformer | shape | relative energy (kcal/mol) |
| --- | --- | --- |
| 1 | C2-C3-O4-C5 -71°; C3-O4-C5-N6 177°; C2-C3-C10-N11 101° | 0.00 |
| 2 | C2-C3-O4-C5 -164°; C3-O4-C5-N6 180°; C2-C3-C10-N11 94° | 0.64 |
| 3 | C2-C3-O4-C5 65°; C3-O4-C5-N6 -177°; C2-C3-C10-N11 -176° | 0.65 |
| 4 | C2-C3-O4-C5 -64°; C3-O4-C5-N6 -21°; C2-C3-C10-N11 98° | 0.95 |
| 5 | C2-C3-O4-C5 64°; C3-O4-C5-N6 -177°; C2-C3-C10-N11 179° | 1.25 |

**O=C(O[C@@H]1CC[C@@H]2CCCC[C@@H]2C1)c1ccccc1**

| conformer | shape | relative energy (kcal/mol) |
| --- | --- | --- |
| 1 | O1-C2-O3-C4 1°; C2-O3-C4-C5 -163°; O1-C2-C14-C15 0° | 0.00 |
| 2 | O1-C2-O3-C4 0°; C2-O3-C4-C5 -162°; O1-C2-C14-C15 1° | 0.01 |
| 3 | O1-C2-O3-C4 1°; C2-O3-C4-C5 -163°; O1-C2-C14-C15 1° | 0.02 |
| 4 | O1-C2-O3-C4 2°; C2-O3-C4-C5 -159°; O1-C2-C14-C15 4° | 0.24 |
| 5 | O1-C2-O3-C4 1°; C2-O3-C4-C5 -156°; O1-C2-C14-C15 2° | 0.56 |

**O=C(O[C@@H]1CC[C@H]2CCCC[C@@H]2C1)c1ccccc1**

| conformer | shape | relative energy (kcal/mol) |
| --- | --- | --- |
| 1 | O1-C2-O3-C4 1°; C2-O3-C4-C5 -157°; O1-C2-C14-C15 -180°; O3 on C4 equatorial; C8 on C7 equatorial; C11 on C12 equatorial; C6 on C7 equatorial; C13 on C12 equatorial | 0.00 |
| 2 | O1-C2-O3-C4 -2°; C2-O3-C4-C5 -82°; O1-C2-C14-C15 -1°; O3 on C4 equatorial; C8 on C7 equatorial; C11 on C12 equatorial; C6 on C7 equatorial; C13 on C12 equatorial | 0.04 |
| 3 | O1-C2-O3-C4 1°; C2-O3-C4-C5 -120°; O1-C2-C14-C15 180°; O3 on C4 equatorial; C8 on C7 equatorial; C11 on C12 equatorial; C6 on C7 equatorial; C13 on C12 equatorial | 0.81 |